Pair of linked rings of single atoms of Ca and F, Ca12F12, calculated

Start (Å):
F 4.95 0.02 -0.12
Ca 3.89 2.35 0.09
F 2.33 3.87 -0.03
Ca -0.01 4.60 -0.09
F -2.43 4.21 0.11
Ca -3.98 2.25 -0.02
F -4.54 0.02 0.09
Ca -4.10 -2.28 -0.01
F -2.41 -4.15 -0.10
Ca 0.03 -4.55 0.06
F 2.34 -3.89 -0.04
Ca 3.93 -2.26 0.03
F 9.53 -0.08 -0.13
Ca 8.80 0.00 2.27
F 7.08 -0.08 3.93
Ca 4.83 0.03 4.70
F 2.34 -0.11 4.20
Ca 0.84 0.06 2.29
F 0.18 0.05 -0.12
Ca 0.88 -0.01 -2.18
F 2.29 0.09 -4.28
Ca 4.74 0.02 -4.62
F 7.14 -0.03 -3.85
Ca 8.78 -0.11 -2.37

Relaxed: Ca12F12
Energy released: 321 kcal/mol, ±2%

Heated to 2200 K, 1.5 ps at each temperature: Ca10F11 and Ca2F

Snake of single atoms of Be and O, Be7O5

Start (Å):
Be 0.02 -0.05 0.03
Be 0.80 1.30 0.05
O 2.02 2.09 -0.05
Be 3.13 1.11 -0.04
O 4.03 -0.29 0.00
Be 4.85 -1.54 0.04
Be 6.17 -2.08 -0.06
O 7.25 -0.93 -0.05
Be 8.03 0.55 -0.01
O 8.95 1.74 -0.05
O 10.31 1.87 -0.02
Be 11.23 0.71 0.01

Relaxed: Be4O2 and Be3O3
Energy released: 9.9 eV, ±2%

Spiral of single atoms of Si, Si29

Start (Å):
Si -0.54 1.20 0.01
Si -1.92 -0.01 0.05
Si -1.61 -1.93 -0.02
Si 0.20 -2.88 0.06
Si 2.10 -2.55 0.03
Si 3.54 -1.14 0.08
Si 3.98 0.80 -0.09
Si 3.33 2.74 -0.05
Si 1.92 4.17 -0.02
Si 0.10 4.80 -0.01
Si -1.85 4.73 -0.03
Si -3.72 3.81 0.05
Si -4.99 2.26 0.04
Si -5.76 0.36 0.03
Si -5.69 -1.56 0.01
Si -5.24 -3.54 -0.02
Si -3.89 -5.09 0.01
Si -2.29 -6.17 -0.05
Si -0.33 -6.68 0.01
Si 1.64 -6.85 -0.07
Si 3.66 -6.14 0.10
Si 5.33 -5.05 -0.10
Si 6.57 -3.48 -0.02
Si 7.50 -1.59 -0.07
Si 7.80 0.26 0.06
Si 7.68 2.28 -0.01
Si 6.92 4.25 0.07
Si 5.74 6.03 -0.02
Si 4.31 7.26 0.02

Relaxed: Si29
Energy released: 41.7 eV, ±2%